A molecule relaxed and distorted, calculated positions (Å). Atoms in the order of the SMILES, hydrogens last

C[S@@](=O)C/N=C\c1cccs1

Relaxed:
20
positions
C 1.825 1.376 2.609
S 1.358 -0.244 1.999
O -0.101 -0.380 2.233
C 1.601 0.099 0.224
N 0.961 1.309 -0.203
C -0.136 1.259 -0.860
C -0.923 0.097 -1.288
C -1.271 -1.050 -0.616
C -2.090 -1.909 -1.392
C -2.356 -1.402 -2.635
S -1.628 0.125 -2.863
H 1.727 1.330 3.691
H 2.857 1.578 2.330
H 1.154 2.118 2.186
H 1.263 -0.810 -0.282
H 2.682 0.203 0.110
H -0.520 2.223 -1.190
H -0.997 -1.221 0.416
H -2.473 -2.854 -1.043
H -2.935 -1.847 -3.425

12.8 kcal/mol higher:
20
positions
C 1.744 1.465 2.558
S 1.358 -0.244 1.999
O -0.101 -0.380 2.233
C 1.601 0.099 0.224
N 0.961 1.309 -0.203
C -0.136 1.259 -0.860
C -0.923 0.097 -1.288
C -1.271 -1.050 -0.616
C -2.090 -1.909 -1.392
C -2.356 -1.402 -2.635
S -1.628 0.125 -2.863
H 1.727 1.330 3.691
H 2.857 1.578 2.330
H 1.154 2.118 2.186
H 1.263 -0.810 -0.282
H 2.682 0.203 0.110
H -0.520 2.223 -1.190
H -0.997 -1.221 0.416
H -2.473 -2.854 -1.043
H -2.935 -1.847 -3.425